Enthalpies of isomers (calculated, isolated molecules, 298.15 K)

**C11H15N4O3P (±0.3 kcal/mol)**

{"isomer": "CP(C)[C@]12O[C@@]1(Oc1cc(N)n(C#N)c1O)C[C@@H]2N", "enthalpy_above_the_lowest_of_these_kcal_per_mol": 0.0}
{"isomer": "CP(C)[C@]12O[C@@]1(Oc1cc(N)n(C#N)c1O)C[C@H]2N", "enthalpy_above_the_lowest_of_these_kcal_per_mol": 2.8}

**C8H13N3O2S (±0.6 kcal/mol)**

{"isomer": "CC[C@H](O)Cc1c(S)ncn1C(N)=O", "enthalpy_above_the_lowest_of_these_kcal_per_mol": 0.0}
{"isomer": "CC(C)(C)c1ncncc1S(N)(=O)=O", "enthalpy_above_the_lowest_of_these_kcal_per_mol": 27.7}
{"isomer": "CN(c1ncc[nH]1)C1(S(C)(=O)=O)CC1", "enthalpy_above_the_lowest_of_these_kcal_per_mol": 45.7}
{"isomer": "Cc1cc(CNCS(C)(=O)=O)cnn1", "enthalpy_above_the_lowest_of_these_kcal_per_mol": 53.6}